# Reaction thermochemistry, calculated (isolated molecules, 298.15 K, from a machine-learned potential, ±3 kJ/mol)

reaction,type,ΔH (kJ/mol),ΔG (kJ/mol),log10 K
C#CCc1cc(OC)n[nH]1 + C -> C#C + CCc1cc(OC)n[nH]1,exchange of groups with methane,27,26,-4.5
C#CCc1cc(OC)n[nH]1 + ClCl -> C#CC(Cl)c1cc(OC)n[nH]1 + Cl,chlorination of a saturated carbon,-101,-99,17.4
C#CCc1cc(OC)n[nH]1 + C -> C#CC + COc1cc(C)[nH]n1,exchange of groups with methane,4,-4,0.7
C#CCc1cc(OC)n[nH]1 + ClCl -> C#CCc1[nH]nc(OC)c1Cl + Cl,chlorination of the aromatic ring,-109,-108,18.9